Molecules relaxed and distorted: calculated positions (Å); atoms in the order of the SMILES, hydrogens last

O[C@@H](Br)COC(F)(F)F

Relaxed:
13
positions
O -1.294 0.025 1.894
C -1.572 0.157 0.555
Br -1.937 2.036 0.071
C -0.470 -0.374 -0.330
O 0.731 0.288 0.078
C 1.833 -0.052 -0.607
F 2.108 -1.356 -0.511
F 1.723 0.225 -1.908
F 2.849 0.628 -0.115
H -0.423 0.402 2.057
H -2.503 -0.359 0.349
H -0.369 -1.446 -0.156
H -0.680 -0.173 -1.379

64.5 kJ/mol higher:
13
positions
O -1.294 0.025 1.894
C -1.572 0.157 0.555
Br -2.010 2.412 -0.027
C -0.470 -0.374 -0.330
O 0.731 0.288 0.078
C 1.833 -0.052 -0.607
F 2.108 -1.356 -0.511
F 1.723 0.225 -1.908
F 2.849 0.628 -0.115
H -0.423 0.402 2.057
H -2.503 -0.359 0.349
H -0.369 -1.446 -0.156
H -0.680 -0.173 -1.379

Cc1ccc([C@@H]2C=CCC[C@H]2C(F)F)cc1

137.9 kJ/mol higher:
32
positions
C -0.793 4.654 1.056
C -0.431 3.261 0.622
C -1.422 2.343 0.266
C -1.093 1.065 -0.162
C 0.240 0.659 -0.245
C 0.593 -0.748 -0.672
C -0.094 -1.116 -1.964
C -0.643 -2.307 -2.206
C -0.598 -3.450 -1.236
C 0.406 -3.196 -0.119
C 0.248 -1.777 0.416
C 1.072 -1.543 1.657
F 0.583 -2.663 2.938
F 2.392 -1.786 1.409
C 1.229 1.572 0.108
C 0.898 2.855 0.536
H -0.953 5.300 0.192
H 0.000 5.095 1.658
H -1.710 4.655 1.643
H -2.462 2.636 0.324
H -1.879 0.374 -0.440
H 1.676 -0.782 -0.834
H -0.139 -0.340 -2.720
H -1.142 -2.472 -3.154
H -0.342 -4.368 -1.767
H -1.596 -3.614 -0.816
H 0.276 -3.919 0.686
H 1.421 -3.313 -0.503
H -0.795 -1.620 0.714
H 0.992 -0.532 2.050
H 2.270 1.277 0.052
H 1.685 3.546 0.808

Relaxed:
32
positions
C -0.793 4.654 1.056
C -0.431 3.261 0.622
C -1.422 2.343 0.266
C -1.093 1.065 -0.162
C 0.240 0.659 -0.245
C 0.593 -0.748 -0.672
C -0.094 -1.116 -1.964
C -0.643 -2.307 -2.206
C -0.598 -3.450 -1.236
C 0.406 -3.196 -0.119
C 0.248 -1.777 0.416
C 1.072 -1.543 1.657
F 0.696 -2.405 2.643
F 2.392 -1.786 1.409
C 1.229 1.572 0.108
C 0.898 2.855 0.536
H -0.953 5.300 0.192
H 0.000 5.095 1.658
H -1.710 4.655 1.643
H -2.462 2.636 0.324
H -1.879 0.374 -0.440
H 1.676 -0.782 -0.834
H -0.139 -0.340 -2.720
H -1.142 -2.472 -3.154
H -0.342 -4.368 -1.767
H -1.596 -3.614 -0.816
H 0.276 -3.919 0.686
H 1.421 -3.313 -0.503
H -0.795 -1.620 0.714
H 0.992 -0.532 2.050
H 2.270 1.277 0.052
H 1.685 3.546 0.808

O=C[C@@H](/C=C/S)C(=O)O

Relaxed:
15
positions
O -1.557 -0.366 2.368
C -0.596 0.089 1.806
C -0.065 -0.469 0.489
C -0.292 0.560 -0.586
C -1.180 0.380 -1.565
S -1.562 1.489 -2.859
C 1.417 -0.719 0.637
O 2.215 0.131 0.937
O 1.745 -1.999 0.408
H -0.047 0.962 2.197
H -0.594 -1.392 0.271
H 0.297 1.468 -0.518
H -1.758 -0.534 -1.623
H -0.723 2.460 -2.484
H 2.703 -2.063 0.523

377.3 kJ/mol higher:
15
positions
O -1.557 -0.366 2.368
C -0.596 0.089 1.806
C -0.065 -0.469 0.489
C -0.292 0.560 -0.586
C -1.180 0.380 -1.565
S -1.562 1.489 -2.859
C 1.176 -0.974 0.548
O 2.215 0.131 0.937
O 1.745 -1.999 0.408
H -0.047 0.962 2.197
H -0.594 -1.392 0.271
H 0.297 1.468 -0.518
H -1.758 -0.534 -1.623
H -0.723 2.460 -2.484
H 2.703 -2.063 0.523